Geometry, computed (gas phase, Å, at the energy minimum):

CC(C)[C@H]1CCC(=O)[C@@H](N)C1, C9H17NO:

28
CC(C)[C@H]1CCC(=O)[C@@H](N)C1 C9H17NO
C 0.512 0.195 2.814
C 0.766 0.923 1.498
C 2.227 0.767 1.088
C -0.230 0.489 0.411
C -0.197 1.416 -0.803
C -1.280 1.042 -1.820
C -1.153 -0.411 -2.206
O -1.042 -0.782 -3.354
C -1.136 -1.389 -1.035
N -0.960 -2.778 -1.408
C -0.053 -0.959 -0.043
H 0.744 -0.867 2.730
H -0.528 0.290 3.126
H 1.140 0.604 3.606
H 0.580 1.989 1.670
H 2.878 1.172 1.862
H 2.455 1.290 0.159
H 2.489 -0.284 0.959
H -1.230 0.573 0.855
H 0.779 1.352 -1.289
H -0.330 2.452 -0.489
H -2.264 1.187 -1.364
H -1.226 1.649 -2.722
H -2.106 -1.288 -0.534
H -0.054 -2.886 -1.848
H -1.629 -3.018 -2.129
H 0.921 -1.076 -0.530
H -0.077 -1.650 0.798

Rotational constants (GHz): 1.869, 0.694, 0.589

CO[C@](O)(C[SiH3])B(O)O, C3H11BO4Si:

20
CO[C@](O)(C[SiH3])B(O)O C3H11BO4Si
C -0.828 2.093 0.042
O -0.305 0.945 -0.604
C 0.054 -0.101 0.276
O 1.168 0.285 1.076
C 0.412 -1.270 -0.637
Si 1.556 -0.769 -2.044
B -1.097 -0.489 1.323
O -0.845 -0.511 2.654
O -2.321 -0.825 0.843
H -0.126 2.486 0.777
H -1.780 1.867 0.528
H -0.996 2.836 -0.731
H 1.916 0.442 0.491
H 0.875 -2.060 -0.043
H -0.505 -1.679 -1.065
H 2.622 0.124 -1.529
H 0.849 -0.090 -3.140
H 2.215 -1.979 -2.578
H 0.064 -0.242 2.818
H -2.928 -1.064 1.547

Rotational constants (GHz): 1.971, 0.896, 0.835

CC(=O)c1ncc(C(N)=O)cn1, C7H7N3O2:

19
CC(=O)c1ncc(C(N)=O)cn1 C7H7N3O2
C 2.275 0.132 -2.835
C 0.858 -0.314 -2.609
O 0.148 -0.733 -3.491
C 0.327 -0.214 -1.189
N 1.155 0.315 -0.282
C 0.684 0.416 0.959
C -0.599 0.002 1.299
C -1.047 0.147 2.717
N -2.389 0.071 2.932
O -0.244 0.299 3.616
C -1.359 -0.551 0.273
N -0.909 -0.662 -0.973
H 2.954 -0.439 -2.204
H 2.520 -0.004 -3.883
H 2.389 1.176 -2.547
H 1.334 0.834 1.715
H -3.041 0.203 2.183
H -2.702 0.263 3.867
H -2.354 -0.941 0.452

Rotational constants (GHz): 2.884, 0.489, 0.422